# Bond strengths, computed (gas phase, 298.15 K, some bonds left out, from a machine-learned potential, ±0.5 kcal/mol)

## C=C(C)CCO

bond: radicals formed; bond dissociation enthalpy (kcal/mol)
- C-C: [CH2]C(=C)C + [CH2]O; 74.4
- C-H: [CH2]C(=C)CCO + [H]; 88.6
- C-H: C=C(C)[CH]CO + [H]; 89.3
- C-H: C=C(C)C[CH]O + [H]; 94.3
- C-O: [CH2]CC(=C)C + [OH]; 95.4
- C-C: C=[C]CCO + [CH3]; 99.2
- C-C: C=[C]C + [CH2]CO; 99.6
- O-H: C=C(C)CC[O] + [H]; 106.2
- C-H: [CH]=C(C)CCO + [H]; 111.9

## CC(C)N(F)C(=O)O

- F-N: CC(C)[N]C(=O)O + [F]; 69.6
- C-N: CC(C)[N]F + O=[C]O; 78.0
- C-N: C[CH]C + O=C(O)[N]F; 82.6
- C-H: [CH2]C(C)N(F)C(=O)O + [H]; 103.0
- O-H: CC(C)N(F)C([O])=O + [H]; 110.2

## N#CC1CC(S)C(=O)O1

- C-S: N#CC1C[CH]C(=O)O1 + [SH]; 68.2
- C-H: N#CC1C[C](S)C(=O)O1 + [H]; 83.9
- S-H: N#CC1CC([S])C(=O)O1 + [H]; 88.9
- C-H: N#C[C]1CC(S)C(=O)O1 + [H]; 89.1
- C-H: N#CC1[CH]C(S)C(=O)O1 + [H]; 100.5
- C-C: [C]#N + O=C1O[CH]CC1S; 112.5